Relaxed molecules, calculated positions (Å). Atoms in the order of the SMILES, hydrogens last

atom x y z
C1 0.564 1.963 1.952
C2 -0.267 1.125 1.002
C3 0.124 -0.331 0.992
O4 0.959 -0.792 1.740
C5 -0.534 -1.204 -0.062
C6 0.307 -1.179 -1.310
C7 -0.287 -1.232 -2.641
O8 0.199 0.004 -2.108
H9 0.253 3.005 1.917
H10 1.618 1.909 1.690
H11 0.465 1.604 2.975
H12 -0.197 1.479 -0.030
H13 -1.331 1.170 1.252
H14 -0.585 -2.222 0.321
H15 -1.535 -0.845 -0.301
H16 1.326 -1.532 -1.188
H17 -1.364 -1.294 -2.732
H18 0.287 -1.626 -3.470

Bonds of each atom but hydrogen, with their lengths:
C1: C2 1.515, H9 1.088, H10 1.087, H11 1.089
C2: C1 1.515, C3 1.508, H12 1.093, H13 1.094
C3: C2 1.508, O4 1.212, C5 1.519
O4: C3 1.212
C5: C3 1.519, C6 1.505, H14 1.089, H15 1.090
C6: C5 1.505, C7 1.458, O8 1.431, H16 1.085
C7: C6 1.458, O8 1.431, H17 1.083, H18 1.083
O8: C6 1.431, C7 1.431

Double bond: C3=O4

SMILES: CCC(=O)C[C@H]1CO1

---

atom x y z
C1 -1.738 -4.172 0.526
C2 -2.361 -3.610 -0.508
C3 -1.730 -2.611 -1.429
C4 -2.418 -1.255 -1.331
S5 -1.702 0.005 -2.422
S6 0.143 0.294 -1.611
C7 -0.148 1.475 -0.277
Si8 1.473 1.907 0.597
C9 2.183 0.361 1.360
C10 1.067 3.159 1.921
C11 2.661 2.631 -0.645
H12 -0.706 -3.938 0.749
H13 -2.239 -4.881 1.169
H14 -3.397 -3.866 -0.705
H15 -0.674 -2.494 -1.182
H16 -1.789 -2.957 -2.463
H17 -3.463 -1.322 -1.643
H18 -2.403 -0.883 -0.307
H19 -0.842 1.043 0.448
H20 -0.599 2.377 -0.693
H21 3.101 0.586 1.907
H22 1.480 -0.090 2.062
H23 2.418 -0.383 0.598
H24 0.359 2.754 2.645
H25 1.967 3.454 2.462
H26 0.627 4.060 1.491
H27 3.599 2.917 -0.166
H28 2.240 3.521 -1.116
H29 2.889 1.915 -1.435

Bonds of each atom but hydrogen, with their lengths:
C1: C2 1.332, H12 1.081, H13 1.080
C2: C1 1.332, C3 1.498, H14 1.085
C3: C2 1.498, C4 1.524, H15 1.091, H16 1.092
C4: C3 1.524, S5 1.814, H17 1.093, H18 1.090
S5: C4 1.814, S6 2.036
S6: S5 2.036, C7 1.805
C7: S6 1.805, Si8 1.892, H19 1.093, H20 1.091
Si8: C7 1.892, C9 1.865, C10 1.867, C11 1.865
C9: Si8 1.865, H21 1.092, H22 1.091, H23 1.091
C10: Si8 1.867, H24 1.091, H25 1.091, H26 1.091
C11: Si8 1.865, H27 1.091, H28 1.091, H29 1.090

Double bond: C1=C2

SMILES: C=CCCSSC[Si](C)(C)C